Isomers of C13H13F3Si, calculated (gas phase, 298.15 K, ±1.1 kJ/mol):

isomer	relative enthalpy (kJ/mol)
FC(F)(F)c1ccc([C@@H]2C=C[C@H]([SiH3])C=C2)cc1	0.0
FC(F)(F)c1ccc([C@@H]2C=C[C@@H]([SiH3])C=C2)cc1	0.5